Enthalpies of homolysis, calculated (isolated molecules, 298.15 K, ±0.5 kcal/mol)

CCc1ncc(C2CC2)cn1:

| bond | radicals formed | enthalpy of homolysis (kcal/mol) |
| --- | --- | --- |
| C-C | CCc1nc[c]cn1 + [CH]1CC1 | 114.4 |
| C-H | CCc1ncc(C2[CH]C2)cn1 + [H] (hydrogen atom) | 109.1 |
| C-H | CCc1n[c]c(C2CC2)cn1 + [H] (hydrogen atom) | 104.7 |
| C-H | [CH2]Cc1ncc(C2CC2)cn1 + [H] (hydrogen atom) | 102.2 |
| C-C | [CH2]C (ethyl radical) + [c]1ncc(C2CC2)cn1 | 101.7 |
| C-H | CCc1ncc([C]2CC2)cn1 + [H] (hydrogen atom) | 98.1 |
| C-H | C[CH]c1ncc(C2CC2)cn1 + [H] (hydrogen atom) | 88.0 |
| C-C | [CH3] (methyl radical) + [CH2]c1ncc(C2CC2)cn1 | 79.7 |

CCc1ncc(C=O)cn1:

| bond | radicals formed | enthalpy of homolysis (kcal/mol) |
| --- | --- | --- |
| C-H | CCc1n[c]c(C=O)cn1 + [H] (hydrogen atom) | 106.1 |
| C-C | [CH2]C (ethyl radical) + O=Cc1cn[c]nc1 | 102.7 |
| C-H | [CH2]Cc1ncc(C=O)cn1 + [H] (hydrogen atom) | 102.2 |
| C-C | CCc1nc[c]cn1 + [CH]=O (formyl radical) | 99.0 |
| C-H | CCc1ncc([C]=O)cn1 + [H] (hydrogen atom) | 90.9 |
| C-H | C[CH]c1ncc(C=O)cn1 + [H] (hydrogen atom) | 87.2 |
| C-C | [CH3] (methyl radical) + [CH2]c1ncc(C=O)cn1 | 79.7 |

CCc1ncc(CN)cn1:

| bond | radicals formed | enthalpy of homolysis (kcal/mol) |
| --- | --- | --- |
| C-H | CCc1n[c]c(CN)cn1 + [H] (hydrogen atom) | 105.5 |
| C-H | [CH2]Cc1ncc(CN)cn1 + [H] (hydrogen atom) | 102.2 |
| C-C | [CH2]C (ethyl radical) + NCc1cn[c]nc1 | 101.5 |
| N-H | CCc1ncc(C[NH])cn1 + [H] (hydrogen atom) | 100.5 |
| C-C | CCc1nc[c]cn1 + [CH2]N | 97.1 |
| C-H | C[CH]c1ncc(CN)cn1 + [H] (hydrogen atom) | 88.3 |
| C-H | CCc1ncc([CH]N)cn1 + [H] (hydrogen atom) | 80.5 |
| C-C | [CH3] (methyl radical) + [CH2]c1ncc(CN)cn1 | 80.1 |
| C-N | [CH2]c1cnc(CC)nc1 + [NH2] (amino radical) | 73.6 |

CCc1ncc(CO)cn1:

| bond | radicals formed | enthalpy of homolysis (kcal/mol) |
| --- | --- | --- |
| C-H | CCc1n[c]c(CO)cn1 + [H] (hydrogen atom) | 106.0 |
| O-H | CCc1ncc(C[O])cn1 + [H] (hydrogen atom) | 105.7 |
| C-H | [CH2]Cc1ncc(CO)cn1 + [H] (hydrogen atom) | 102.2 |
| C-C | [CH2]C (ethyl radical) + OCc1cn[c]nc1 | 101.9 |
| C-C | CCc1nc[c]cn1 + [CH2]O | 100.5 |
| C-H | C[CH]c1ncc(CO)cn1 + [H] (hydrogen atom) | 88.2 |
| C-H | CCc1ncc([CH]O)cn1 + [H] (hydrogen atom) | 83.5 |
| C-O | [CH2]c1cnc(CC)nc1 + [OH] (hydroxyl radical) | 81.3 |
| C-C | [CH3] (methyl radical) + [CH2]c1ncc(CO)cn1 | 80.2 |